# Arch cut from copper, Cu30, computed

Root-mean-square spreads of the atoms along three axes (Å): as cut 6.0 × 2.4 × 0.9, relaxed 2.5 × 1.7 × 1.6

Energy released: 17.1 eV, error not measured

---

# Cup cut from zinc sulfide, Zn22S22, heated, 1.5 ps at each temperature

| temperature (K) | bonds left from before heating | pieces | outcome |
| --- | --- | --- | --- |
| 300 | 98% | 1 | bends but holds |
| 700 | 97% | 1 | bends but holds |
| 1100 | 88% | 1 | bends but holds |
| 1600 | 89% | 1 | bends but holds |
| 2200 | 62% | 2 | loses its order and sheds a piece |

Pieces at the end of 2200 K: Zn21S22 and Zn

---

# Ladder cut from gold, Au42

Root-mean-square spreads of the atoms along three axes (Å): as cut 5.0 × 3.8 × 1.0, relaxed 3.6 × 2.9 × 1.4

Energy released: 24.4 eV, error not measured